# Calculated bonds broken and formed (isolated molecules, 298.15 K, bond dissociation enthalpies in kcal/mol, from a machine-learned potential, ±0.6 kcal/mol)

O=C[SiH2]OCOc1ccccc1 + hydrogen chloride (Cl) -> O=C[SiH2]OC(Cl)Oc1ccccc1 + hydrogen ([H][H])
Broken: C-H in O=C[SiH2]OCOc1ccccc1 96.8, Cl-H in hydrogen chloride (Cl) 103.0
Formed: C-Cl in O=C[SiH2]OC(Cl)Oc1ccccc1 82.2, H-H in hydrogen ([H][H]) 104.1
ΔH = 199.8 - 186.3 = 13.5 kcal/mol